Distorted molecules: calculated positions (Å), relaxed positions (Å), forces (eV/Å, ±0.009) and work on the way back, half of force times distance (eV); atoms in the order of the SMILES, hydrogens last

CC[C@@H](CS(C)(=O)=O)C(=O)O

atom x y z x0 y0 z0 Fx Fy Fz work
C1 -1.611 -1.684 -0.383 -1.611 -1.684 -0.383 -0.029 -0.003 0.003 0.000
C2 -0.364 -1.628 0.487 -0.364 -1.628 0.487 0.009 -0.039 0.099 0.000
C3 -0.030 -0.216 0.997 -0.030 -0.216 0.997 -0.506 0.253 -0.659 0.000
C4 0.108 0.834 -0.147 0.177 0.828 -0.095 4.506 -0.003 3.686 0.251
S5 1.591 0.444 -1.100 1.591 0.444 -1.100 -0.637 0.122 -0.208 0.000
C6 1.872 1.953 -1.975 1.872 1.953 -1.975 0.093 -0.015 -0.006 0.000
O7 2.706 0.217 -0.224 2.706 0.217 -0.224 -0.234 0.074 0.095 0.000
O8 1.227 -0.556 -2.063 1.227 -0.556 -2.063 0.107 -0.106 -0.095 0.000
C9 -1.114 0.288 1.921 -1.114 0.288 1.921 -0.024 -0.039 0.041 0.000
O10 -1.752 1.299 1.772 -1.752 1.299 1.772 -0.013 -0.006 -0.003 0.000
O11 -1.300 -0.536 2.969 -1.300 -0.536 2.969 -0.001 0.002 0.017 0.000
H12 -1.862 -2.718 -0.614 -1.862 -2.718 -0.614 0.003 0.006 -0.003 0.000
H13 -1.458 -1.168 -1.330 -1.458 -1.168 -1.330 0.007 -0.004 0.003 0.000
H14 -2.472 -1.238 0.118 -2.472 -1.238 0.118 0.002 -0.004 -0.003 0.000
H15 -0.487 -2.268 1.359 -0.487 -2.268 1.359 -0.002 -0.029 0.003 0.000
H16 0.492 -2.002 -0.070 0.492 -2.002 -0.070 0.004 0.002 -0.009 0.000
H17 0.884 -0.280 1.592 0.884 -0.280 1.592 0.054 0.180 -0.205 0.000
H18 0.368 1.804 0.352 0.368 1.804 0.352 -0.506 -0.649 -0.591 0.000
H19 -0.685 0.912 -0.754 -0.685 0.912 -0.754 -2.852 0.246 -2.162 0.000
H20 2.124 2.739 -1.270 2.124 2.739 -1.270 0.003 0.009 0.002 0.000
H21 2.709 1.753 -2.639 2.709 1.753 -2.639 0.014 0.019 -0.016 0.000
H22 0.986 2.200 -2.553 0.986 2.200 -2.553 -0.005 -0.014 0.010 0.000
H23 -2.001 -0.141 3.503 -2.001 -0.141 3.503 0.006 0.000 0.003 0.000

Sum of the work: 0.251 eV. Energy above the relaxed shape: 0.237 eV

CS/C=N/C(=O)CC(F)F

atom x y z x0 y0 z0 Fx Fy Fz work
C1 -0.768 3.284 0.403 -0.824 3.293 0.418 -3.828 -3.417 2.907 0.114
S2 -1.669 2.649 -0.985 -1.688 2.661 -1.025 -0.872 1.930 -0.566 0.031
C3 -1.279 1.061 -0.931 -1.273 0.998 -0.931 -0.143 -3.944 -1.695 0.124
N4 -0.506 0.522 -0.065 -0.504 0.505 -0.033 0.857 -0.938 1.017 0.025
C5 -0.326 -0.917 -0.070 -0.341 -0.897 -0.104 -2.621 1.015 -2.098 0.065
O6 -1.197 -1.648 -0.555 -1.190 -1.664 -0.497 1.479 0.577 1.059 0.031
C7 0.974 -1.396 0.464 0.986 -1.354 0.446 0.722 2.430 1.314 0.044
C8 1.249 -2.747 0.029 1.304 -2.768 0.046 3.075 -1.700 0.421 0.106
F9 1.629 -2.781 -1.282 1.602 -2.810 -1.279 -0.617 -0.076 0.741 0.011
F10 2.442 -3.204 0.750 2.411 -3.189 0.716 -2.172 0.598 -1.059 0.056
H11 0.210 3.058 0.276 0.236 3.079 0.335 2.989 -0.590 0.037 0.034
H12 -0.995 4.262 0.429 -0.997 4.366 0.431 -0.373 3.549 -0.009 0.185
H13 -1.253 2.833 1.421 -1.221 2.835 1.318 1.518 0.801 -2.439 0.151
H14 -1.738 0.415 -1.800 -1.722 0.388 -1.716 0.679 1.185 1.571 0.055
H15 1.777 -0.707 0.115 1.783 -0.691 0.112 -0.526 -0.460 0.167 -0.006
H16 0.992 -1.294 1.588 0.940 -1.285 1.534 -0.157 -0.328 -1.109 0.033
H17 0.438 -3.417 0.246 0.497 -3.471 0.232 -0.009 -0.635 -0.261 0.019

Sum of the work: 1.077 eV. Energy above the relaxed shape: 1.102 eV